Calculated conformers (gas phase, atoms numbered as in the SMILES, hydrogens last, ±0.4 kJ/mol)

C#C[C@@H]1c2c(nnnc2C(=O)O[C@@H]2CCCN2)CC[C@H]1C(F)F:

conformer	shape	relative energy (kJ/mol)
1	N8-C9-C10-O11 48°; C9-C10-O12-C13 -173°; C10-O12-C13-C14 -93°; C19-C20-C21-F22 -59°	0.0
2	N8-C9-C10-O11 68°; C9-C10-O12-C13 -170°; C10-O12-C13-C14 -176°; C19-C20-C21-F22 -173°	2.3
3	N8-C9-C10-O11 -132°; C9-C10-O12-C13 -177°; C10-O12-C13-C14 -81°; C19-C20-C21-F22 -179°	3.3
4	N8-C9-C10-O11 161°; C9-C10-O12-C13 180°; C10-O12-C13-C14 -81°; C19-C20-C21-F22 72°	6.5
5	N8-C9-C10-O11 46°; C9-C10-O12-C13 -169°; C10-O12-C13-C14 -94°; C19-C20-C21-F22 178°	10.1

C#C[C@@H]1c2c(nnnc2C(=O)O[C@H]2CCCN2)CC[C@@H]1C(F)F:

conformer	shape	relative energy (kJ/mol)
1	N8-C9-C10-O11 -136°; C9-C10-O12-C13 -178°; C10-O12-C13-C14 80°; C19-C20-C21-F22 179°	0.0
2	N8-C9-C10-O11 -135°; C9-C10-O12-C13 -178°; C10-O12-C13-C14 82°; C19-C20-C21-F22 61°	0.4
3	N8-C9-C10-O11 51°; C9-C10-O12-C13 -178°; C10-O12-C13-C14 80°; C19-C20-C21-F22 64°	1.4
4	N8-C9-C10-O11 165°; C9-C10-O12-C13 178°; C10-O12-C13-C14 81°; C19-C20-C21-F22 179°	4.8
5	N8-C9-C10-O11 49°; C9-C10-O12-C13 -178°; C10-O12-C13-C14 79°; C19-C20-C21-F22 -173°	12.0

NC[C@@H]1CC[C@H](Cl)C1=O:

conformer	shape	relative energy (kJ/mol)
1	H10-N1-C2-C3 -180°; N1-C2-C3-C4 -169°	0.0
2	H10-N1-C2-C3 72°; N1-C2-C3-C4 59°	0.3
3	H10-N1-C2-C3 -57°; N1-C2-C3-C4 63°	0.9
4	H10-N1-C2-C3 65°; N1-C2-C3-C4 -174°	1.9
5	H10-N1-C2-C3 -163°; N1-C2-C3-C4 58°	2.6

CP(C)[C@@H]1CC[C@@H]1C#N:

conformer	shape	relative energy (kJ/mol)
1	C1-P2-C4-C5 -77°	0.0
2	C1-P2-C4-C5 -71°	5.5
3	C1-P2-C4-C5 168°	6.5
4	C1-P2-C4-C5 53°	9.3